Distorted molecules, calculated positions (Å) and forces (eV/Å, ±0.009). Atoms in the order of the SMILES, hydrogens last

CC#C[C@@H](N)CC(F)(F)F

Energy above the relaxed shape: 6.290 eV

atom,x (Å),y (Å),z (Å),Fx (eV/Å),Fy (eV/Å),Fz (eV/Å)
C1,0.250,0.355,-3.617,-1.224,-3.717,-5.668
C2,0.053,0.423,-2.349,-1.834,-0.430,21.730
C3,-0.101,0.202,-0.881,1.422,2.331,-10.633
C4,-0.161,0.545,0.651,3.671,-2.718,-5.759
N5,-1.440,1.016,0.883,1.152,-5.019,5.817
C6,0.292,-0.919,1.100,-4.095,0.843,1.893
C7,0.469,-0.895,2.614,5.385,0.531,-6.391
F8,0.744,-2.042,3.024,4.184,-5.873,1.092
F9,-0.481,-0.674,3.304,-7.731,5.345,4.547
F10,1.552,-0.005,2.805,-1.114,-0.752,0.918
H11,-0.556,0.923,-3.959,-0.461,1.389,-2.244
H12,-0.018,-0.704,-3.824,0.053,0.262,-0.779
H13,1.241,0.420,-3.864,2.278,1.095,-1.427
H14,0.701,1.190,0.833,-0.221,0.384,0.220
H15,-1.716,1.677,0.316,-1.527,4.346,-3.040
H16,-1.343,1.190,1.874,-1.621,1.115,0.063
H17,-0.703,-1.512,0.925,2.194,0.435,0.041
H18,1.215,-1.334,0.690,-0.513,0.433,-0.382

C=CC(=C)c1cccs1

Energy above the relaxed shape: 1.323 eV

atom,x (Å),y (Å),z (Å),Fx (eV/Å),Fy (eV/Å),Fz (eV/Å)
C1,-1.978,-0.322,1.417,1.467,-0.429,0.128
C2,-0.855,-0.974,1.674,1.826,-0.328,-1.349
C3,0.327,-0.942,0.729,2.761,-2.887,1.624
C4,1.440,-1.901,0.964,-4.435,4.927,-2.349
C5,0.408,0.062,-0.358,0.876,-4.257,0.196
C6,0.120,1.326,-0.321,-0.404,4.271,-3.119
C7,0.358,1.940,-1.685,-0.498,0.451,1.112
C8,0.831,1.104,-2.651,-0.873,-1.332,4.447
S9,0.989,-0.466,-1.925,-0.009,-0.280,0.176
H10,-2.054,0.277,0.577,-0.294,0.994,-1.420
H11,-2.737,-0.344,2.098,-2.071,-0.115,1.499
H12,-0.760,-1.635,2.529,0.049,0.137,0.011
H13,1.239,-2.482,1.813,0.696,-1.218,0.706
H14,2.226,-1.813,0.211,0.144,-0.699,0.863
H15,-0.291,1.906,0.489,0.115,-0.131,0.106
H16,0.119,2.972,-1.892,0.079,0.117,0.100
H17,1.101,1.159,-3.624,0.571,0.780,-2.729

C#C[C@@H]1C(=O)OC[C@H]1C(F)F

Energy above the relaxed shape: 0.270 eV

atom,x (Å),y (Å),z (Å),Fx (eV/Å),Fy (eV/Å),Fz (eV/Å)
C1,0.311,-0.706,3.021,-0.003,0.001,0.014
C2,0.516,-0.443,1.864,0.006,-0.009,-0.004
C3,0.713,-0.133,0.460,-0.014,-0.015,-0.037
C4,1.541,1.131,0.210,-0.006,0.003,0.005
O5,2.463,1.540,0.842,0.002,-0.002,-0.001
O6,1.073,1.746,-0.901,0.014,0.001,-0.022
C7,-0.034,1.027,-1.465,-0.027,-0.021,0.031
C8,-0.564,0.156,-0.329,-0.200,0.334,0.271
C9,-1.285,-1.081,-0.791,-2.321,2.225,2.736
F10,-2.347,-0.723,-1.559,-0.571,0.328,-0.112
F11,-0.535,-1.782,-1.507,3.328,-3.134,-3.200
H12,0.150,-0.930,4.046,0.002,-0.001,0.001
H13,1.261,-0.948,-0.027,0.009,0.015,0.015
H14,0.324,0.426,-2.300,0.010,0.014,-0.008
H15,-0.756,1.754,-1.821,0.007,-0.009,0.001
H16,-1.250,0.728,0.296,0.043,0.066,0.016
H17,-1.645,-1.702,0.026,-0.277,0.202,0.296